Reaction energies, computed (isolated molecules, 298.15 K, ±0.03 eV)

{"reaction": "N#CN1CCN(C2CC2)CC1 + hydrogen, [H][H] ⇌ CCCN1CCN(C#N)CC1", "type": "opening of the three-membered ring with hydrogen", "delta_h_ev": -1.488, "delta_g_ev": -1.152}
{"reaction": "N#CN1CCN(C2CC2)CC1 + water, O ⇌ NC(=O)N1CCN(C2CC2)CC1", "type": "addition of water to the C≡N bond", "delta_h_ev": -1.258, "delta_g_ev": -0.745}
{"reaction": "N#CN1CCN(C2CC2)CC1 + chlorine, ClCl ⇌ N#CN1CCN(C2CC2)CC1Cl + hydrogen chloride, Cl", "type": "chlorination of a saturated carbon", "delta_h_ev": -1.332, "delta_g_ev": -1.306}
{"reaction": "N#CN1CCN(C2CC2)CC1 + chlorine, ClCl ⇌ N#CN1CCN(C2(Cl)CC2)CC1 + hydrogen chloride, Cl", "type": "chlorination of a saturated carbon", "delta_h_ev": -1.413, "delta_g_ev": -1.378}
{"reaction": "N#CN1CCN(C=O)CC1 + chlorine, ClCl ⇌ N#CN1CCN(C=O)C(Cl)C1 + hydrogen chloride, Cl", "type": "chlorination of a saturated carbon", "delta_h_ev": -1.293, "delta_g_ev": -1.269}
{"reaction": "N#CN1CCN(C=O)CC1 + water, O ⇌ NC(=O)N1CCN(C=O)CC1", "type": "addition of water to the C≡N bond", "delta_h_ev": -1.317, "delta_g_ev": -0.812}
{"reaction": "N#CN1CCN(C=O)CC1 + chlorine, ClCl ⇌ N#CN1CCN(C=O)CC1Cl + hydrogen chloride, Cl", "type": "chlorination of a saturated carbon", "delta_h_ev": -1.177, "delta_g_ev": -1.153}
{"reaction": "N#CN1CCN(C=O)CC1 + hydrogen peroxide, OO ⇌ N#CN1CCN(C(=O)O)CC1 + water, O", "type": "oxidation of the C(=O)-H group with hydrogen peroxide", "delta_h_ev": -3.575, "delta_g_ev": -3.517}
{"reaction": "N#CN1CCN(CN)CC1 + chlorine, ClCl ⇌ N#CN1CCN(C(N)Cl)CC1 + hydrogen chloride, Cl", "type": "chlorination of a saturated carbon", "delta_h_ev": -1.565, "delta_g_ev": -1.544}
{"reaction": "N#CN1CCN(CN)CC1 + chlorine, ClCl ⇌ N#CN1CCN(CN)CC1Cl + hydrogen chloride, Cl", "type": "chlorination of a saturated carbon", "delta_h_ev": -1.319, "delta_g_ev": -1.296}
{"reaction": "N#CN1CCN(CN)CC1 + water, O ⇌ NCN1CCN(C(N)=O)CC1", "type": "addition of water to the C≡N bond", "delta_h_ev": -1.265, "delta_g_ev": -0.754}
{"reaction": "N#CN1CCN(Cl)CC1 + chlorine, ClCl ⇌ N#CN1CCN(Cl)CC1Cl + hydrogen chloride, Cl", "type": "chlorination of a saturated carbon", "delta_h_ev": -1.211, "delta_g_ev": -1.189}
{"reaction": "N#CN1CCN(Cl)CC1 + water, O ⇌ NC(=O)N1CCN(Cl)CC1", "type": "addition of water to the C≡N bond", "delta_h_ev": -1.354, "delta_g_ev": -0.847}
{"reaction": "N#CN1CCN(Cl)CC1 + chlorine, ClCl ⇌ N#CN1CCN(Cl)C(Cl)C1 + hydrogen chloride, Cl", "type": "chlorination of a saturated carbon", "delta_h_ev": -1.244, "delta_g_ev": -1.224}
{"reaction": "NC(=O)N1CCN(Br)CC1 + chlorine, ClCl ⇌ NC(=O)N1CCN(Br)C(Cl)C1 + hydrogen chloride, Cl", "type": "chlorination of a saturated carbon", "delta_h_ev": -1.362, "delta_g_ev": -1.333}
{"reaction": "NC(=O)N1CCN(Br)CC1 + water, O ⇌ ammonia, N + O=C(O)N1CCN(Br)CC1", "type": "hydrolysis of the C(=O)-N bond", "delta_h_ev": -0.075, "delta_g_ev": -0.081}
{"reaction": "NC(=O)N1CCN(Br)CC1 + chlorine, ClCl ⇌ NC(=O)N1CCN(Br)CC1Cl + hydrogen chloride, Cl", "type": "chlorination of a saturated carbon", "delta_h_ev": -1.401, "delta_g_ev": -1.375}
{"reaction": "NC(=O)N1CCN(C2CC2)CC1 + chlorine, ClCl ⇌ NC(=O)N1CCN(C2CC2)CC1Cl + hydrogen chloride, Cl", "type": "chlorination of a saturated carbon", "delta_h_ev": -1.469, "delta_g_ev": -1.442}
{"reaction": "NC(=O)N1CCN(C2CC2)CC1 + hydrogen, [H][H] ⇌ CCCN1CCN(C(N)=O)CC1", "type": "opening of the three-membered ring with hydrogen", "delta_h_ev": -1.491, "delta_g_ev": -1.163}
{"reaction": "NC(=O)N1CCN(C2CC2)CC1 + water, O ⇌ ammonia, N + O=C(O)N1CCN(C2CC2)CC1", "type": "hydrolysis of the C(=O)-N bond", "delta_h_ev": 0.189, "delta_g_ev": 0.171}
{"reaction": "NC(=O)N1CCN(C2CC2)CC1 + chlorine, ClCl ⇌ NC(=O)N1CCN(C2CC2)C(Cl)C1 + hydrogen chloride, Cl", "type": "chlorination of a saturated carbon", "delta_h_ev": -1.503, "delta_g_ev": -1.483}
{"reaction": "NC(=O)N1CCN(C=O)CC1 + chlorine, ClCl ⇌ NC(=O)N1CCN(C=O)CC1Cl + hydrogen chloride, Cl", "type": "chlorination of a saturated carbon", "delta_h_ev": -1.337, "delta_g_ev": -1.315}
{"reaction": "NC(=O)N1CCN(C=O)CC1 + hydrogen peroxide, OO ⇌ NC(=O)N1CCN(C(=O)O)CC1 + water, O", "type": "oxidation of the C(=O)-H group with hydrogen peroxide", "delta_h_ev": -3.551, "delta_g_ev": -3.490}
{"reaction": "NC(=O)N1CCN(C=O)CC1 + chlorine, ClCl ⇌ NC(=O)N1CCN(C=O)C(Cl)C1 + hydrogen chloride, Cl", "type": "chlorination of a saturated carbon", "delta_h_ev": -1.370, "delta_g_ev": -1.337}
{"reaction": "NC(=O)N1CCN(C=O)CC1 + water, O ⇌ ammonia, N + O=CN1CCN(C(=O)O)CC1", "type": "hydrolysis of the C(=O)-N bond", "delta_h_ev": -0.064, "delta_g_ev": -0.070}
{"reaction": "NC(=O)N1CCN(CO)CC1 + water, O ⇌ ammonia, N + O=C(O)N1CCN(CO)CC1", "type": "hydrolysis of the C(=O)-N bond", "delta_h_ev": -0.080, "delta_g_ev": -0.087}
{"reaction": "NC(=O)N1CCN(CO)CC1 ⇌ NC(=O)N1CCN(C=O)CC1 + hydrogen, [H][H]", "type": "loss of hydrogen from the alcohol", "delta_h_ev": 0.081, "delta_g_ev": -0.304}
{"reaction": "NC(=O)N1CCN(CO)CC1 + chlorine, ClCl ⇌ NC(=O)N1CCN(C(O)Cl)CC1 + hydrogen chloride, Cl", "type": "chlorination of a saturated carbon", "delta_h_ev": -1.572, "delta_g_ev": -1.555}
{"reaction": "NC(=O)N1CCN(CO)CC1 + chlorine, ClCl ⇌ NC(=O)N1CCN(CO)CC1Cl + hydrogen chloride, Cl", "type": "chlorination of a saturated carbon", "delta_h_ev": -1.448, "delta_g_ev": -1.421}
{"reaction": "NC(=O)N1CCN(Cc2ccccc2)CC1 + chlorine, ClCl ⇌ NC(=O)N1CCN(Cc2ccccc2Cl)CC1 + hydrogen chloride, Cl", "type": "chlorination of the aromatic ring", "delta_h_ev": -1.244, "delta_g_ev": -1.208}
{"reaction": "NC(=O)N1CCN(Cc2ccccc2)CC1 + methane, C ⇌ CN1CCN(C(N)=O)CC1 + toluene, Cc1ccccc1", "type": "exchange of groups with methane", "delta_h_ev": 0.191, "delta_g_ev": 0.060}
{"reaction": "NC(=O)N1CCN(Cc2ccccc2)CC1 + chlorine, ClCl ⇌ NC(=O)N1CCN(Cc2cccc(Cl)c2)CC1 + hydrogen chloride, Cl", "type": "chlorination of the aromatic ring", "delta_h_ev": -1.286, "delta_g_ev": -1.243}
{"reaction": "NC(=O)N1CCN(Cc2ccccc2)CC1 + chlorine, ClCl ⇌ NC(=O)N1CCN(Cc2ccccc2)CC1Cl + hydrogen chloride, Cl", "type": "chlorination of a saturated carbon", "delta_h_ev": -1.471, "delta_g_ev": -1.420}
{"reaction": "NC(=O)N1CCN(S)CC1 + chlorine, ClCl ⇌ NC(=O)N1CCN(S)C(Cl)C1 + hydrogen chloride, Cl", "type": "chlorination of a saturated carbon", "delta_h_ev": -1.270, "delta_g_ev": -1.226}
{"reaction": "NC(=O)N1CCN(S)CC1 + chlorine, ClCl ⇌ NC(=O)N1CCN(S)CC1Cl + hydrogen chloride, Cl", "type": "chlorination of a saturated carbon", "delta_h_ev": -1.337, "delta_g_ev": -1.314}
{"reaction": "NC(=O)N1CCN(S)CC1 + water, O ⇌ ammonia, N + O=C(O)N1CCN(S)CC1", "type": "hydrolysis of the C(=O)-N bond", "delta_h_ev": -0.093, "delta_g_ev": -0.090}
{"reaction": "NCN1CCN(Br)CC1 + chlorine, ClCl ⇌ NC(Cl)N1CCN(Br)CC1 + hydrogen chloride, Cl", "type": "chlorination of a saturated carbon", "delta_h_ev": -1.585, "delta_g_ev": -1.565}
{"reaction": "NCN1CCN(Br)CC1 + chlorine, ClCl ⇌ NCN1CCN(Br)C(Cl)C1 + hydrogen chloride, Cl", "type": "chlorination of a saturated carbon", "delta_h_ev": -1.354, "delta_g_ev": -1.327}
{"reaction": "NCN1CCN(C(F)(F)F)CC1 + chlorine, ClCl ⇌ NCN1CCN(C(F)(F)F)CC1Cl + hydrogen chloride, Cl", "type": "chlorination of a saturated carbon", "delta_h_ev": -1.472, "delta_g_ev": -1.447}
{"reaction": "NCN1CCN(C(F)(F)F)CC1 + chlorine, ClCl ⇌ NC(Cl)N1CCN(C(F)(F)F)CC1 + hydrogen chloride, Cl", "type": "chlorination of a saturated carbon", "delta_h_ev": -1.580, "delta_g_ev": -1.555}